## Bond lengths and angles (computed, isolated molecules, atoms numbered as in the SMILES, hydrogens last)

### Fc1ncon1

{"bond": "F1-C2", "length_angstrom": 1.301}
{"bond": "C2:N3", "length_angstrom": 1.359}
{"bond": "N3:C4", "length_angstrom": 1.293}
{"bond": "C4:O5", "length_angstrom": 1.331}
{"bond": "O5:N6", "length_angstrom": 1.400}
{"bond": "N6:C2", "length_angstrom": 1.299}

{"angle": "F1-C2-N3", "value_degrees": 121.4}
{"angle": "F1-C2-N6", "value_degrees": 121.4}
{"angle": "N3-C2-N6", "value_degrees": 117.3}
{"angle": "C2-N3-C4", "value_degrees": 100.2}
{"angle": "N3-C4-O5", "value_degrees": 114.6}
{"angle": "C4-O5-N6", "value_degrees": 106.3}
{"angle": "O5-N6-C2", "value_degrees": 101.6}

### OOCc1ccc(Cl)cc1

{"bond": "O1-O2", "length_angstrom": 1.447}
{"bond": "O2-C3", "length_angstrom": 1.422}
{"bond": "C3-C4", "length_angstrom": 1.501}
{"bond": "C4:C5", "length_angstrom": 1.395}
{"bond": "C5:C6", "length_angstrom": 1.388}
{"bond": "C6:C7", "length_angstrom": 1.390}
{"bond": "C7-Cl8", "length_angstrom": 1.731}
{"bond": "C7:C9", "length_angstrom": 1.387}
{"bond": "C9:C10", "length_angstrom": 1.391}
{"bond": "C10:C4", "length_angstrom": 1.391}

{"angle": "O1-O2-C3", "value_degrees": 106.4}
{"angle": "O2-C3-C4", "value_degrees": 112.7}
{"angle": "C3-C4-C5", "value_degrees": 120.1}
{"angle": "C3-C4-C10", "value_degrees": 121.0}
{"angle": "C5-C4-C10", "value_degrees": 119.0}
{"angle": "C4-C5-C6", "value_degrees": 120.9}
{"angle": "C5-C6-C7", "value_degrees": 119.0}
{"angle": "C6-C7-Cl8", "value_degrees": 119.3}
{"angle": "C6-C7-C9", "value_degrees": 121.2}
{"angle": "Cl8-C7-C9", "value_degrees": 119.5}
{"angle": "C7-C9-C10", "value_degrees": 119.0}
{"angle": "C9-C10-C4", "value_degrees": 120.9}